Computed acidities of CC(=O)CC=CC(=O)OCC(N)=O (gas phase, 298.15 K, from a machine-learned potential, ±2 kJ/mol)

{"ion_formed": "CC(=O)[CH-]C=CC(=O)OCC(N)=O", "atom": "C", "deprotonation_enthalpy_kj_per_mol": 1383}
{"ion_formed": "[CH2-]C(=O)CC=CC(=O)OCC(N)=O", "atom": "C", "deprotonation_enthalpy_kj_per_mol": 1446}
{"ion_formed": "CC(=O)CC=CC(=O)OCC([NH-])=O", "atom": "N", "deprotonation_enthalpy_kj_per_mol": 1471}
{"ion_formed": "CC(=O)CC=CC(=O)O[CH-]C(N)=O", "atom": "C", "deprotonation_enthalpy_kj_per_mol": 1517}